Distorted molecules: computed positions (Å), displacements from the relaxed shape (Å), forces (eV/Å, ±0.009) and work on the way back, half of force times distance (eV); atoms in the order of the SMILES, hydrogens last

CC(=O)OCC(=N)S(C)(=O)=O:

| atom | x (Å) | y (Å) | z (Å) | dx (Å) | dy (Å) | dz (Å) | Fx (eV/Å) | Fy (eV/Å) | Fz (eV/Å) | work (eV) |
| --- | --- | --- | --- | --- | --- | --- | --- | --- | --- | --- |
| C1 | 2.858 | 0.923 | 1.474 | 0.000 | 0.000 | 0.000 | 0.025 | 0.001 | 0.000 | 0.000 |
| C2 | 1.506 | 0.797 | 0.853 | 0.000 | 0.000 | 0.000 | -0.036 | -0.006 | -0.020 | 0.000 |
| O3 | 0.469 | 0.604 | 1.438 | 0.000 | 0.000 | 0.000 | 0.030 | 0.007 | 0.009 | 0.000 |
| O4 | 1.568 | 0.922 | -0.489 | 0.000 | 0.000 | 0.000 | 0.035 | -0.001 | 0.017 | 0.000 |
| C5 | 0.318 | 0.743 | -1.139 | 0.000 | 0.000 | 0.000 | -0.023 | 0.015 | -0.018 | 0.000 |
| C6 | -0.166 | -0.680 | -1.018 | 0.000 | 0.000 | 0.000 | -0.011 | -0.002 | 0.008 | 0.000 |
| N7 | 0.607 | -1.674 | -0.959 | 0.000 | 0.000 | 0.000 | -0.019 | -0.016 | 0.000 | 0.000 |
| S8 | -1.956 | -0.907 | -1.048 | 0.000 | 0.000 | 0.000 | 0.064 | 0.283 | -0.030 | 0.000 |
| C9 | -2.477 | -0.355 | 0.543 | 0.000 | 0.000 | 0.000 | 0.903 | 3.476 | 0.383 | 0.000 |
| O10 | -2.474 | -0.012 | -2.044 | 0.000 | 0.000 | 0.000 | 0.005 | -0.057 | 0.002 | 0.000 |
| O11 | -2.183 | -2.320 | -1.133 | 0.000 | 0.000 | 0.000 | -0.030 | -0.044 | 0.043 | 0.000 |
| H12 | 2.767 | 0.862 | 2.552 | 0.000 | 0.000 | 0.000 | 0.002 | 0.003 | 0.005 | 0.000 |
| H13 | 3.312 | 1.869 | 1.184 | 0.000 | 0.000 | 0.000 | 0.002 | -0.005 | -0.002 | 0.000 |
| H14 | 3.495 | 0.122 | 1.103 | 0.000 | 0.000 | 0.000 | -0.009 | 0.006 | 0.002 | 0.000 |
| H15 | 0.487 | 0.976 | -2.187 | 0.000 | 0.000 | 0.000 | 0.001 | -0.004 | 0.014 | 0.000 |
| H16 | -0.422 | 1.434 | -0.742 | 0.000 | 0.000 | 0.000 | 0.014 | -0.018 | -0.014 | 0.000 |
| H17 | 0.059 | -2.537 | -0.912 | 0.000 | 0.000 | 0.000 | 0.019 | 0.018 | -0.001 | 0.000 |
| H18 | -2.147 | 0.894 | 0.700 | 0.055 | 0.208 | 0.026 | -1.052 | -3.970 | -0.471 | 0.448 |
| H19 | -3.559 | -0.477 | 0.551 | 0.000 | 0.000 | 0.000 | 0.009 | 0.162 | 0.017 | 0.000 |
| H20 | -2.007 | -0.976 | 1.299 | 0.000 | 0.000 | 0.000 | 0.071 | 0.152 | 0.059 | 0.000 |

Sum of the work: 0.448 eV. Energy above the relaxed shape: 0.546 eV

CO/C(CN)=N\CC#N:

| atom | x (Å) | y (Å) | z (Å) | dx (Å) | dy (Å) | dz (Å) | Fx (eV/Å) | Fy (eV/Å) | Fz (eV/Å) | work (eV) |
| --- | --- | --- | --- | --- | --- | --- | --- | --- | --- | --- |
| C1 | 0.825 | 2.052 | 0.301 | -0.013 | -0.011 | 0.009 | 0.940 | 0.082 | 0.324 | 0.005 |
| O2 | -0.206 | 1.087 | 0.309 | 0.011 | -0.015 | 0.003 | -0.469 | 1.362 | 0.803 | 0.012 |
| C3 | -0.027 | -0.081 | -0.233 | -0.007 | 0.034 | 0.012 | -0.003 | -3.003 | -1.181 | 0.058 |
| C4 | 1.264 | -0.419 | -1.001 | 0.001 | -0.037 | -0.001 | -0.256 | 1.970 | 0.035 | 0.037 |
| N5 | 1.355 | -1.731 | -1.543 | -0.033 | -0.023 | 0.016 | 0.791 | 1.857 | -1.706 | 0.048 |
| N6 | -0.918 | -1.012 | -0.153 | -0.009 | 0.005 | -0.004 | 0.551 | 1.006 | -0.261 | -0.001 |
| C7 | -2.117 | -0.639 | 0.574 | -0.006 | 0.025 | -0.021 | -0.103 | -1.794 | 0.943 | 0.032 |
| C8 | -1.838 | -0.526 | 2.019 | 0.009 | -0.022 | -0.014 | -0.316 | 0.207 | -0.878 | -0.002 |
| N9 | -1.629 | -0.405 | 3.143 | 0.004 | -0.008 | -0.020 | 0.197 | 0.001 | 0.809 | 0.008 |
| H10 | 1.113 | 2.304 | -0.705 | -0.005 | -0.026 | 0.019 | 0.074 | 0.073 | -0.447 | 0.005 |
| H11 | 1.735 | 1.708 | 0.841 | 0.028 | 0.009 | 0.004 | -0.755 | 0.194 | -0.177 | 0.010 |
| H12 | 0.415 | 2.939 | 0.766 | -0.024 | 0.005 | -0.032 | 0.005 | -0.036 | 0.186 | 0.003 |
| H13 | 2.088 | -0.171 | -0.319 | -0.019 | 0.027 | 0.015 | 0.046 | -0.493 | -0.178 | 0.008 |
| H14 | 1.377 | 0.340 | -1.805 | 0.030 | -0.012 | -0.001 | -0.157 | -0.437 | 0.297 | 0.000 |
| H15 | 1.351 | -2.339 | -0.808 | -0.011 | 0.047 | 0.000 | -0.199 | -2.258 | 2.013 | 0.052 |
| H16 | 0.579 | -1.922 | -2.143 | 0.016 | -0.013 | -0.031 | -0.405 | -0.150 | -0.078 | 0.001 |
| H17 | -2.590 | 0.250 | 0.251 | -0.031 | -0.014 | 0.018 | -0.297 | 1.098 | -0.433 | 0.007 |
| H18 | -2.857 | -1.452 | 0.476 | -0.020 | 0.013 | 0.000 | 0.357 | 0.321 | -0.073 | 0.001 |

Sum of the work: 0.285 eV. Energy above the relaxed shape: 0.279 eV